Enthalpies of homolysis of FC1CC=CCC1, calculated (gas phase, 298.15 K, ±0.4 kcal/mol)

bond: radicals formed, enthalpy of homolysis (kcal/mol)
C-F: [F] + [CH]1CC=CCC1, 115.1
C-H: F[C]1CC=CCC1 + [H], 98.5
C-H: FC1[CH]C=CCC1 + [H], 85.4
C-H: FC1C[C]=CCC1 + [H], 109.9
C-H: FC1CC=[C]CC1 + [H], 110.0
C-H: FC1C[CH]C=CC1 + [H], 84.1
C-H: FC1[CH]CC=CC1 + [H], 100.2